Conformers of CO[C@]12C[C@@H](CNc3nn[nH]n3)C[C@H]1CC[C@@H]2N (calculated, gas phase, atoms numbered as in the SMILES, hydrogens last, from a machine-learned potential, ±0.004 eV)

{"conformer": "1", "shape": "C1-O2-C3-C4 -66°; C4-C5-C6-N7 -179°; C5-C6-N7-C8 -84°; C6-N7-C8-N9 157°; C16-C17-N18-H37 -89°", "relative_energy_ev": 0.000}
{"conformer": "2", "shape": "C1-O2-C3-C4 55°; C4-C5-C6-N7 -180°; C5-C6-N7-C8 83°; C6-N7-C8-N9 163°; C16-C17-N18-H37 -73°", "relative_energy_ev": 0.005}
{"conformer": "3", "shape": "C1-O2-C3-C4 54°; C4-C5-C6-N7 177°; C5-C6-N7-C8 81°; C6-N7-C8-N9 165°; C16-C17-N18-H37 79°", "relative_energy_ev": 0.010}
{"conformer": "4", "shape": "C1-O2-C3-C4 -59°; C4-C5-C6-N7 56°; C5-C6-N7-C8 -104°; C6-N7-C8-N9 18°; C16-C17-N18-H37 86°", "relative_energy_ev": 0.011}
{"conformer": "5", "shape": "C1-O2-C3-C4 146°; C4-C5-C6-N7 -65°; C5-C6-N7-C8 -176°; C6-N7-C8-N9 -162°; C16-C17-N18-H37 68°", "relative_energy_ev": 0.024}